Calculated isomers of C12H12N2O2 (isolated molecules, 298.15 K, ±0.3 kcal/mol)

isomer	relative enthalpy (kcal/mol)
COc1cc(/C=N\O)c2cc(C)ccc2n1	2.2
COc1cc(/C=N/O)c2cc(C)ccc2n1	0.0